Conformers of OC[C@H](Br)CCc1ccc(Cl)cc1 (computed, gas phase, atoms numbered as in the SMILES, hydrogens last, from a machine-learned potential, ±0.004 eV)

conformer: shape | relative energy (eV)
1: H14-O1-C2-C3 60°; O1-C2-C3-Br4 -62°; C2-C3-C5-C6 -176°; C3-C5-C6-C7 58°; C5-C6-C7-C8 76° | 0.000
2: H14-O1-C2-C3 61°; O1-C2-C3-Br4 -62°; C2-C3-C5-C6 -174°; C3-C5-C6-C7 178°; C5-C6-C7-C8 83° | 0.039
3: H14-O1-C2-C3 -62°; O1-C2-C3-Br4 67°; C2-C3-C5-C6 -61°; C3-C5-C6-C7 -56°; C5-C6-C7-C8 -63° | 0.045
4: H14-O1-C2-C3 -63°; O1-C2-C3-Br4 65°; C2-C3-C5-C6 -174°; C3-C5-C6-C7 180°; C5-C6-C7-C8 -88° | 0.055
5: H14-O1-C2-C3 173°; O1-C2-C3-Br4 -175°; C2-C3-C5-C6 -176°; C3-C5-C6-C7 57°; C5-C6-C7-C8 -107° | 0.068